**Computed electron affinities of radicals (gas phase, 298.15 K, ±0.6 kcal/mol)**

radical: anion | electron affinity (kcal/mol)
ClCC1CCCC[N]1: ClCC1CCCC[N-]1 | 27.7
C=NOC(=O)[CH]N(C)C: C=NOC(=O)[CH-]N(C)C | 30.1
COC(=O)[CH]Nc1cccc([N+](=O)[O-])c1: COC(=O)[CH-]Nc1cccc([N+](=O)[O-])c1 | 40.9
CC[CH]C(=O)NCCl: CC[CH-]C(=O)NCCl | 42.6
Fc1nonc1NC[N]C1CCSC1: Fc1nonc1NC[N-]C1CCSC1 | 47.3
[O]Cc1cccc2ccc(F)cc12: [O-]Cc1cccc2ccc(F)cc12 | 54.3
COC(=O)C[N]c1cccc([N+](=O)[O-])c1: COC(=O)C[N-]c1cccc([N+](=O)[O-])c1 | 56.6
[CH2]C(=O)c1cccc(C(=O)NC[N+](=O)[O-])c1: [CH2-]C(=O)c1cccc(C(=O)NC[N+](=O)[O-])c1 | 58.9
Fc1nonc1[N]CNC1CCSC1: Fc1nonc1[N-]CNC1CCSC1 | 68.7
CCN1CCC([N]C(=O)c2cccc3c2CCCCS3)C1: CCN1CCC([N-]C(=O)c2cccc3c2CCCCS3)C1 | 71.2
CCCC(=O)[N]CCl: CCCC(=O)[N-]CCl | 75.5
C[Si](C)(C)OB([O])c1cccs1: C[Si](C)(C)OB([O-])c1cccs1 | 82.9
CC(=O)c1cccc(C(=O)[N]C[N+](=O)[O-])c1: CC(=O)c1cccc(C(=O)[N-]C[N+](=O)[O-])c1 | 91.7